Computed reaction enthalpies from bond strengths (isolated molecules, 298.15 K, bond dissociation enthalpies in kJ/mol, machine-learned potential, ±2 kJ/mol)

[N-]=[N+]=NC(=O)CS + F → FCS + [N-]=[N+]=NC=O; broken C-C in [N-]=[N+]=NC(=O)CS 342.0, F-H in F 570.3; formed C-F in FCS 441.7, C-H in [N-]=[N+]=NC=O 397.3; ΔH 912.3 - 839.0 = 73.3 kJ/mol

O=C(NCS)OCF + CCl → CSCNC(=O)OCF + Cl; broken S-H in O=C(NCS)OCF 369.7, C-Cl in CCl 349.7; formed S-C in CSCNC(=O)OCF 314.9, H-Cl in Cl 431.1; ΔH 719.4 - 746.0 = -26.6 kJ/mol

C#Cc1ccc(C(C)C)[nH]1 + Br → C#Cc1ccc(Br)[nH]1 + CCC; broken C-C in C#Cc1ccc(C(C)C)[nH]1 455.3, Br-H in Br 364.7; formed C-Br in C#Cc1ccc(Br)[nH]1 362.5, C-H in CCC 411.8; ΔH 820.0 - 774.3 = 45.7 kJ/mol

O=[N+]([O-])c1ccc(C2CN2)cc1 + ClCl → Cl + O=[N+]([O-])c1ccc(C2CN2)c(Cl)c1; broken H-C in O=[N+]([O-])c1ccc(C2CN2)cc1 476.7, Cl-Cl in ClCl 242.0; formed H-Cl in Cl 431.1, C-Cl in O=[N+]([O-])c1ccc(C2CN2)c(Cl)c1 405.5; ΔH 718.7 - 836.6 = -117.9 kJ/mol